Conformers (computed, isolated molecules, atoms numbered as in the SMILES, hydrogens last, ±0.1 kcal/mol):

c1c[nH]c(CC[C@H]2CCC[C@H]3NCC[C@H]23)n1:

conformer,shape,relative energy (kcal/mol)
1,N3-C4-C5-C6 -125°; C4-C5-C6-C7 58°; C5-C6-C7-C8 63°; C6 on C7 equatorial; N12 on C11 equatorial; C14 on C15 equatorial,0.00
2,N3-C4-C5-C6 63°; C4-C5-C6-C7 61°; C5-C6-C7-C8 -78°; C6 on C7 equatorial; N12 on C11 equatorial; C14 on C15 equatorial,0.51
3,N3-C4-C5-C6 86°; C4-C5-C6-C7 174°; C5-C6-C7-C8 62°; C6 on C7 equatorial; N12 on C11 equatorial; C14 on C15 equatorial,0.81
4,N3-C4-C5-C6 -64°; C4-C5-C6-C7 -58°; C5-C6-C7-C8 -47°; C6 on C7 equatorial; N12 on C11 equatorial; C14 on C15 equatorial,0.86
5,N3-C4-C5-C6 167°; C4-C5-C6-C7 175°; C5-C6-C7-C8 63°; C6 on C7 equatorial; N12 on C11 equatorial; C14 on C15 equatorial,1.02

c1c[nH]c(CC[C@H]2CCC[C@@H]3NCC[C@H]23)n1:

conformer,shape,relative energy (kcal/mol)
1,N3-C4-C5-C6 -62°; C4-C5-C6-C7 -62°; C5-C6-C7-C8 -50°; C6 on C7 equatorial; N12 on C11 axial; C14 on C15 equatorial,0.00
2,N3-C4-C5-C6 -176°; C4-C5-C6-C7 -180°; C5-C6-C7-C8 72°; C6 on C7 equatorial; N12 on C11 axial; C14 on C15 equatorial,0.35
3,N3-C4-C5-C6 132°; C4-C5-C6-C7 -77°; C5-C6-C7-C8 69°; C6 on C7 equatorial; N12 on C11 axial; C14 on C15 equatorial,0.36
4,N3-C4-C5-C6 -86°; C4-C5-C6-C7 177°; C5-C6-C7-C8 -66°; C6 on C7 equatorial; N12 on C11 axial; C14 on C15 equatorial,1.00
5,N3-C4-C5-C6 -114°; C4-C5-C6-C7 63°; C5-C6-C7-C8 -77°; C6 on C7 equatorial; N12 on C11 axial; C14 on C15 equatorial,1.13

c1c[nH]c(CC[C@H]2CCC[C@@H]3NCC[C@@H]23)n1:

conformer,shape,relative energy (kcal/mol)
1,N3-C4-C5-C6 67°; C4-C5-C6-C7 53°; C5-C6-C7-C8 57°; C6 on C7 axial; N12 on C11 equatorial; C14 on C15 equatorial,0.00
2,N3-C4-C5-C6 143°; C4-C5-C6-C7 -66°; C5-C6-C7-C8 137°; C6 on C7 axial; N12 on C11 equatorial; C14 on C15 equatorial,0.77
3,N3-C4-C5-C6 -161°; C4-C5-C6-C7 173°; C5-C6-C7-C8 59°; C6 on C7 axial; N12 on C11 equatorial; C14 on C15 equatorial,0.99
4,N3-C4-C5-C6 -63°; C4-C5-C6-C7 178°; C5-C6-C7-C8 143°; C6 on C7 axial; N12 on C11 equatorial; C14 on C15 equatorial,1.71
5,N3-C4-C5-C6 -143°; C4-C5-C6-C7 73°; C5-C6-C7-C8 -75°; C6 on C7 axial; N12 on C11 equatorial; C14 on C15 equatorial,3.55

c1c[nH]c(CCC[C@]23CCCC[C@@H]2CCCCCN3)n1:

conformer,shape,relative energy (kcal/mol)
1,N3-C4-C5-C6 -3°; C4-C5-C6-C7 70°; C5-C6-C7-C8 -146°; C6-C7-C8-C9 -58°; C7 on C8 axial; N19 on C8 equatorial; C14 on C13 equatorial; hydrogen bond N3-H···N19 2.03 Å,0.00
2,N3-C4-C5-C6 80°; C4-C5-C6-C7 43°; C5-C6-C7-C8 74°; C6-C7-C8-C9 -158°; C7 on C8 axial; N19 on C8 equatorial; C14 on C13 equatorial; hydrogen bond N19-H···N20 2.24 Å,3.42
3,N3-C4-C5-C6 -92°; C4-C5-C6-C7 -178°; C5-C6-C7-C8 -171°; C6-C7-C8-C9 -50°; C7 on C8 axial; N19 on C8 equatorial; C14 on C13 equatorial,4.10
4,N3-C4-C5-C6 125°; C4-C5-C6-C7 -180°; C5-C6-C7-C8 -171°; C6-C7-C8-C9 -50°; C7 on C8 axial; N19 on C8 equatorial; C14 on C13 equatorial,4.60
5,N3-C4-C5-C6 -131°; C4-C5-C6-C7 60°; C5-C6-C7-C8 96°; C6-C7-C8-C9 -55°; C7 on C8 axial; N19 on C8 equatorial; C14 on C13 equatorial,5.01